Conformers of C/C(=C\C(=O)O)[S@](C)=O (computed, gas phase, atoms numbered as in the SMILES, hydrogens last, from a machine-learned potential, ±0.4 kJ/mol):

conformer	shape	ΔE (kJ/mol)
1	C2-C3-C4-O5 5°; C3-C4-O6-H14 -180°; C1-C2-S7-C8 -68°	0.00
2	C2-C3-C4-O5 7°; C3-C4-O6-H14 -179°; C1-C2-S7-C8 84°	9.20
3	C2-C3-C4-O5 -180°; C3-C4-O6-H14 180°; C1-C2-S7-C8 76°	12.12
4	C2-C3-C4-O5 -172°; C3-C4-O6-H14 179°; C1-C2-S7-C8 84°	14.02
5	C2-C3-C4-O5 8°; C3-C4-O6-H14 1°; C1-C2-S7-C8 -68°	17.56

17
C/C(=C\C(=O)O)[S@](C)=O conformer 1, 0.00 kJ/mol
C 0.861 1.392 -0.025
C -0.142 0.322 0.266
C -1.112 -0.160 -0.517
C -1.331 0.308 -1.896
O -0.640 1.088 -2.508
O -2.432 -0.256 -2.430
S -0.097 -0.342 1.931
C 1.504 -1.150 1.745
O -1.101 -1.421 2.034
H 1.698 0.983 -0.592
H 1.246 1.815 0.903
H 0.421 2.180 -0.627
H -1.773 -0.922 -0.125
H -2.505 0.093 -3.327
H 2.270 -0.413 1.513
H 1.718 -1.626 2.698
H 1.415 -1.893 0.956

17
C/C(=C\C(=O)O)[S@](C)=O conformer 2, 9.20 kJ/mol
C -1.258 -0.830 0.637
C 0.103 -0.399 0.214
C 0.862 0.599 0.685
C 0.432 1.550 1.728
O -0.584 1.506 2.376
O 1.354 2.523 1.890
S 0.872 -1.400 -1.073
C 0.072 -0.551 -2.445
O 0.263 -2.745 -1.005
H -1.797 -1.264 -0.204
H -1.809 -0.004 1.073
H -1.169 -1.618 1.385
H 1.860 0.748 0.292
H 1.019 3.097 2.590
H 0.363 -1.089 -3.344
H -1.007 -0.599 -2.314
H 0.422 0.479 -2.485

17
C/C(=C\C(=O)O)[S@](C)=O conformer 3, 12.12 kJ/mol
C -1.261 0.684 -0.301
C 0.162 0.233 -0.347
C 0.698 -0.901 -0.818
C -0.015 -2.067 -1.371
O 0.550 -3.055 -1.768
O -1.359 -1.945 -1.389
S 1.372 1.406 0.301
C 0.986 1.103 2.034
O 0.876 2.768 0.006
H -1.806 0.148 0.475
H -1.760 0.490 -1.245
H -1.289 1.753 -0.094
H 1.773 -1.030 -0.806
H -1.689 -2.768 -1.772
H 1.600 1.794 2.606
H 1.232 0.074 2.287
H -0.068 1.314 2.202

17
C/C(=C\C(=O)O)[S@](C)=O conformer 4, 14.02 kJ/mol
C 0.655 1.361 -0.207
C 0.348 -0.099 -0.240
C -0.566 -0.785 -0.938
C -1.604 -0.259 -1.844
O -2.466 -0.952 -2.324
O -1.510 1.061 -2.107
S 1.430 -1.125 0.779
C 0.514 -0.874 2.309
O 2.706 -0.396 0.938
H 1.374 1.597 -0.991
H 1.129 1.623 0.738
H -0.236 1.957 -0.368
H -0.599 -1.864 -0.852
H -2.237 1.257 -2.713
H -0.473 -1.323 2.216
H 1.088 -1.371 3.087
H 0.448 0.192 2.516